Geometry of C#C/C=C/C[SiH3], C5H8Si (computed, gas phase, Å, at the energy minimum)

Rotational constants (GHz): 10.333, 1.033, 0.990

14
C5H8Si
H -0.705 -0.275 2.580
C 0.018 -0.124 -0.598
H -2.799 -1.330 2.028
H 0.204 1.953 -0.324
H -1.973 -0.872 -0.778
Si -1.405 -1.115 1.590
C 2.037 1.141 -1.088
H 4.184 1.343 -1.795
C 0.689 1.036 -0.639
C 3.180 1.253 -1.462
H -1.859 0.705 -0.001
C -1.376 -0.269 -0.090
H 0.526 -1.026 -0.920
H -0.723 -2.421 1.497